# Bond lengths and angles, calculated (gas phase, atoms numbered as in the SMILES, hydrogens last)

## C1CCOCOC1

| bond | length (Å) |
| --- | --- |
| C1-C2 | 1.524 |
| C2-C3 | 1.520 |
| C3-O4 | 1.424 |
| O4-C5 | 1.398 |
| C5-O6 | 1.398 |
| O6-C7 | 1.424 |
| C7-C1 | 1.520 |

| angle | value (degrees) |
| --- | --- |
| C2-C1-C7 | 113.9 |
| C1-C2-C3 | 114.0 |
| C2-C3-O4 | 109.9 |
| C3-O4-C5 | 114.3 |
| O4-C5-O6 | 113.7 |
| C5-O6-C7 | 114.4 |
| O6-C7-C1 | 109.7 |

## O=C(Cc1ccc2cnnnc2c1)c1ncnc2cccnc12

| bond | length (Å) |
| --- | --- |
| O1=C2 | 1.206 |
| C2-C3 | 1.519 |
| C3-C4 | 1.504 |
| C4:C5 | 1.421 |
| C5:C6 | 1.371 |
| C6:C7 | 1.411 |
| C7:C8 | 1.409 |
| C8:N9 | 1.309 |
| N9:N10 | 1.371 |
| N10:N11 | 1.285 |
| N11:C12 | 1.372 |
| C12:C13 | 1.410 |
| C2-C14 | 1.515 |
| C14:N15 | 1.312 |
| N15:C16 | 1.360 |
| C16:N17 | 1.310 |
| N17:C18 | 1.360 |
| C18:C19 | 1.414 |
| C19:C20 | 1.367 |
| C20:C21 | 1.417 |
| C21:N22 | 1.313 |
| N22:C23 | 1.360 |
| C13:C4 | 1.374 |
| C23:C14 | 1.418 |
| C12:C7 | 1.398 |
| C23:C18 | 1.406 |

| angle | value (degrees) |
| --- | --- |
| O1-C2-C3 | 122.6 |
| O1-C2-C14 | 119.8 |
| C3-C2-C14 | 117.6 |
| C2-C3-C4 | 112.8 |
| C3-C4-C5 | 119.0 |
| C3-C4-C13 | 121.3 |
| C5-C4-C13 | 119.7 |
| C4-C5-C6 | 121.4 |
| C5-C6-C7 | 119.1 |
| C6-C7-C8 | 125.7 |
| C6-C7-C12 | 119.9 |
| C8-C7-C12 | 114.4 |
| C7-C8-N9 | 123.0 |
| C8-N9-N10 | 119.2 |

## c1cc(S[C@@H]2[C@@H](COc3nnn[nH]3)C[C@@H]3CCCC[C@@H]32)cnn1

| bond | length (Å) |
| --- | --- |
| C1:C2 | 1.396 |
| C2:C3 | 1.379 |
| C3-S4 | 1.758 |
| S4-C5 | 1.827 |
| C5-C6 | 1.557 |
| C6-C7 | 1.516 |
| C7-O8 | 1.437 |
| O8-C9 | 1.328 |
| C9:N10 | 1.309 |
| N10:N11 | 1.368 |
| N11:N12 | 1.285 |
| N12:N13 | 1.351 |
| C6-C14 | 1.540 |
| C14-C15 | 1.530 |
| C15-C16 | 1.525 |
| C16-C17 | 1.524 |
| C17-C18 | 1.523 |
| C18-C19 | 1.525 |
| C19-C20 | 1.532 |
| C3:C21 | 1.401 |
| C21:N22 | 1.325 |
| N22:N23 | 1.337 |
| N23:C1 | 1.326 |
| C20-C5 | 1.548 |
| N13:C9 | 1.338 |
| C20-C15 | 1.537 |

| angle | value (degrees) |
| --- | --- |
| C2-C1-N23 | 123.9 |
| C1-C2-C3 | 117.5 |
| C2-C3-S4 | 121.0 |
| C2-C3-C21 | 115.9 |
| S4-C3-C21 | 123.1 |
| C3-S4-C5 | 102.4 |
| S4-C5-C6 | 115.0 |
| S4-C5-C20 | 109.6 |
| C6-C5-C20 | 106.5 |
| C5-C6-C7 | 112.4 |
| C5-C6-C14 | 104.9 |
| C7-C6-C14 | 107.7 |
| C6-C7-O8 | 108.7 |
| C7-O8-C9 | 114.5 |

## c1cc(S[C@@H]2[C@H](COc3nnn[nH]3)C[C@@H]3CCCC[C@@H]32)cnn1

| bond | length (Å) |
| --- | --- |
| C1:C2 | 1.389 |
| C2:C3 | 1.386 |
| C3-S4 | 1.745 |
| S4-C5 | 1.813 |
| C5-C6 | 1.568 |
| C6-C7 | 1.512 |
| C7-O8 | 1.442 |
| O8-C9 | 1.321 |
| C9:N10 | 1.309 |
| N10:N11 | 1.369 |
| N11:N12 | 1.284 |
| N12:N13 | 1.352 |
| C6-C14 | 1.540 |
| C14-C15 | 1.528 |
| C15-C16 | 1.525 |
| C16-C17 | 1.525 |
| C17-C18 | 1.524 |
| C18-C19 | 1.525 |
| C19-C20 | 1.532 |
| C3:C21 | 1.402 |
| C21:N22 | 1.329 |
| N22:N23 | 1.335 |
| N23:C1 | 1.332 |
| C20-C5 | 1.543 |
| N13:C9 | 1.340 |
| C20-C15 | 1.535 |

| angle | value (degrees) |
| --- | --- |
| C2-C1-N23 | 124.1 |
| C1-C2-C3 | 117.6 |
| C2-C3-S4 | 118.3 |
| C2-C3-C21 | 115.7 |
| S4-C3-C21 | 126.0 |
| C3-S4-C5 | 105.1 |
| S4-C5-C6 | 118.6 |
| S4-C5-C20 | 109.1 |
| C6-C5-C20 | 105.8 |
| C5-C6-C7 | 116.9 |
| C5-C6-C14 | 104.8 |
| C7-C6-C14 | 111.3 |
| C6-C7-O8 | 107.1 |
| C7-O8-C9 | 116.4 |

## NC(=O)c1cccc(NC[N+](=O)[O-])c1

| bond | length (Å) |
| --- | --- |
| N1-C2 | 1.366 |
| C2=O3 | 1.216 |
| C2-C4 | 1.498 |
| C4:C5 | 1.389 |
| C5:C6 | 1.391 |
| C6:C7 | 1.386 |
| C7:C8 | 1.396 |
| C8-N9 | 1.406 |
| N9-C10 | 1.401 |
| C10-N11 | 1.540 |
| N11=O12 | 1.216 |
| N11-O13 | 1.221 |
| C8:C14 | 1.393 |
| C14:C4 | 1.396 |

| angle | value (degrees) |
| --- | --- |
| N1-C2-O3 | 122.3 |
| N1-C2-C4 | 115.9 |
| O3-C2-C4 | 121.8 |
| C2-C4-C5 | 117.8 |
| C2-C4-C14 | 121.7 |
| C5-C4-C14 | 120.5 |
| C4-C5-C6 | 119.3 |
| C5-C6-C7 | 120.6 |
| C6-C7-C8 | 120.3 |
| C7-C8-N9 | 118.7 |
| C7-C8-C14 | 119.3 |
| N9-C8-C14 | 122.0 |
| C8-N9-C10 | 119.7 |
| N9-C10-N11 | 113.2 |

## CCN(C=O)CCF

| bond | length (Å) |
| --- | --- |
| C1-C2 | 1.520 |
| C2-N3 | 1.453 |
| N3-C4 | 1.352 |
| C4=O5 | 1.218 |
| N3-C6 | 1.449 |
| C6-C7 | 1.509 |
| C7-F8 | 1.392 |

| angle | value (degrees) |
| --- | --- |
| C1-C2-N3 | 112.8 |
| C2-N3-C4 | 121.8 |
| C2-N3-C6 | 120.1 |
| C4-N3-C6 | 118.1 |
| N3-C4-O5 | 124.5 |
| N3-C6-C7 | 112.2 |
| C6-C7-F8 | 109.5 |